Computed proton affinities of OC1CN(F)CCO1 (gas phase, 298.15 K, ±1.9 kJ/mol)

| ion formed | atom | proton affinity (kJ/mol) |
| --- | --- | --- |
| OC1C[NH+](F)CCO1 | N | 872 |
| OC1CN(F)CC[OH+]1 | O | 796 |